# Conformers of Nc1nccnc1CN[C@@]1(C(F)(F)F)CCc2csnc2S1 (calculated, isolated molecules, atoms numbered as in the SMILES, hydrogens last, ±0.004 eV)

conformer: shape | relative energy (eV)
1: H23-N1-C2-N3 13°; N6-C7-C8-N9 -131°; C7-C8-N9-C10 88°; C8-N9-C10-C11 -173°; N9-C10-C11-F12 -48°; hydrogen bond N1-H···N9 2.17 Å | 0.000
2: H23-N1-C2-N3 -146°; N6-C7-C8-N9 40°; C7-C8-N9-C10 85°; C8-N9-C10-C11 88°; N9-C10-C11-F12 176° | 0.004
3: H23-N1-C2-N3 -154°; N6-C7-C8-N9 105°; C7-C8-N9-C10 164°; C8-N9-C10-C11 52°; N9-C10-C11-F12 49° | 0.005
4: H23-N1-C2-N3 149°; N6-C7-C8-N9 -129°; C7-C8-N9-C10 75°; C8-N9-C10-C11 53°; N9-C10-C11-F12 46°; hydrogen bond N1-H···N9 2.20 Å | 0.091
5: H23-N1-C2-N3 -150°; N6-C7-C8-N9 132°; C7-C8-N9-C10 -83°; C8-N9-C10-C11 -78°; N9-C10-C11-F12 -44°; hydrogen bond N1-H···N9 2.14 Å | 0.118